# Bond dissociation enthalpy by substituent (computed, gas phase, 298.15 K, ±1.7 kJ/mol)

substituent	molecule	product	bond dissociation enthalpy (kJ/mol)
H	CC(N)CN	C[CH]CN + [NH2]	367.2
fluoro	NCC(N)CF	NC[CH]CF + [NH2]	369.0
isopropyl	CC(C)CC(N)CN	CC(C)C[CH]CN + [NH2]	362.9
cyclobutyl	NCC(N)CC1CCC1	NC[CH]CC1CCC1 + [NH2]	363.3
methoxy	COCC(N)CN	COC[CH]CN + [NH2]	372.7
methoxycarbonyl	COC(=O)CC(N)CN	COC(=O)C[CH]CN + [NH2]	370.7
tert-butyl	CC(C)(C)CC(N)CN	CC(C)(C)C[CH]CN + [NH2]	358.1
carboxy	NCC(N)CC(=O)O	NC[CH]CC(=O)O + [NH2]	369.8